## Bond dissociation enthalpy by substituent, calculated (gas phase, 298.15 K, ±2 kJ/mol)

substituent: molecule, product, bond dissociation enthalpy (kJ/mol)
tert-butyl: CN(C)C(C)(C)CC(C)(C)C, C[C](CC(C)(C)C)N(C)C + [CH3], 318.0
formyl: CN(C)C(C)(C)CC=O, C[C](CC=O)N(C)C + [CH3], 332.8
methyl: CCC(C)(C)N(C)C, CC[C](C)N(C)C + [CH3], 335.7
carbamoyl: CN(C)C(C)(C)CC(N)=O, C[C](CC(N)=O)N(C)C + [CH3], 337.0
carboxy: CN(C)C(C)(C)CC(=O)O, C[C](CC(=O)O)N(C)C + [CH3], 347.1